Vibrations (computed, isolated molecules, harmonic):

CP(C)c1cnc2c([Si](C)(C)CS)c(CCO)ccc2n1, C15H23N2OPSSi:

Harmonic vibrations (cm^-1): 20, 24, 40, 46, 54, 71, 94, 98, 117, 133, 139, 148, 153, 163, 180, 187, 202, 204, 217, 228, 247, 253, 268, 281, 294, 303, 331, 336, 355, 378, 408, 435, 480, 499, 536, 559, 564, 607, 620, 660, 672, 688, 693, 699, 714, 737, 751, 767, 784, 798, 821, 831, 842, 856, 863, 870, 882, 886, 915, 928, 936, 942, 971, 981, 989, 1014, 1068, 1084, 1118, 1136, 1175, 1185, 1188, 1216, 1219, 1250, 1280, 1288, 1292, 1317, 1331, 1351, 1361, 1374, 1391, 1402, 1421, 1436, 1459, 1462, 1464, 1467, 1474, 1476, 1477, 1478, 1483, 1500, 1506, 1516, 1580, 1601, 1637, 2690, 3014, 3023, 3027, 3032, 3040, 3046, 3057, 3097, 3102, 3106, 3122, 3129, 3130, 3132, 3133, 3136, 3143, 3147, 3168, 3180, 3205, 3804
Zero-point energy: 9.602 eV
Entropy at 298.15 K (vibrations below 60 cm^-1 counted as 60): 699.8 J/(mol K)
Rotational constants (GHz): 0.373, 0.152, 0.133

CP(C)c1cnc2c(c1)[C@@H](C(F)(F)F)CCC2, C12H15F3NP:

Harmonic vibrations (cm^-1): 24, 44, 48, 78, 100, 134, 165, 199, 213, 225, 252, 259, 278, 292, 314, 334, 370, 377, 414, 442, 490, 514, 536, 558, 604, 637, 646, 690, 707, 730, 747, 784, 825, 829, 880, 883, 893, 907, 921, 938, 966, 968, 974, 1031, 1072, 1108, 1134, 1147, 1179, 1190, 1194, 1224, 1249, 1264, 1277, 1285, 1315, 1317, 1331, 1354, 1379, 1380, 1391, 1406, 1417, 1466, 1469, 1476, 1479, 1482, 1496, 1501, 1512, 1593, 1630, 3027, 3028, 3030, 3043, 3059, 3064, 3098, 3107, 3115, 3118, 3120, 3127, 3128, 3162, 3182
Zero-point energy: 6.903 eV
Entropy at 298.15 K (vibrations below 60 cm^-1 counted as 60): 536.9 J/(mol K)
Rotational constants (GHz): 0.726, 0.277, 0.219

CP(C)c1cnc2c(c1)CCCCN2, C11H17N2P:

Harmonic vibrations (cm^-1): 33, 57, 108, 120, 125, 194, 203, 217, 232, 248, 286, 304, 338, 352, 384, 422, 449, 464, 543, 571, 627, 645, 693, 722, 725, 795, 804, 826, 843, 862, 885, 893, 917, 926, 944, 967, 969, 995, 1004, 1080, 1112, 1132, 1155, 1177, 1194, 1247, 1264, 1291, 1303, 1315, 1322, 1328, 1336, 1375, 1384, 1394, 1406, 1431, 1465, 1467, 1468, 1477, 1479, 1480, 1486, 1492, 1503, 1524, 1615, 1634, 2983, 3019, 3027, 3027, 3029, 3033, 3074, 3077, 3084, 3092, 3113, 3113, 3129, 3129, 3151, 3166, 3558
Zero-point energy: 7.243 eV
Entropy at 298.15 K (vibrations below 60 cm^-1 counted as 60): 487.6 J/(mol K)
Rotational constants (GHz): 1.366, 0.330, 0.294

CP(C)c1cnc2c(c1)COCC2, C10H14NOP:

Harmonic vibrations (cm^-1): 30, 63, 120, 129, 141, 197, 204, 236, 238, 297, 328, 351, 362, 414, 432, 458, 507, 563, 634, 685, 695, 724, 740, 753, 826, 870, 885, 907, 920, 933, 965, 968, 974, 1020, 1034, 1096, 1129, 1154, 1200, 1227, 1238, 1260, 1268, 1296, 1317, 1329, 1332, 1372, 1382, 1401, 1427, 1465, 1468, 1470, 1477, 1479, 1493, 1498, 1513, 1598, 1633, 2974, 2992, 3028, 3030, 3050, 3095, 3102, 3114, 3115, 3120, 3130, 3130, 3146, 3166
Zero-point energy: 6.095 eV
Entropy at 298.15 K (vibrations below 60 cm^-1 counted as 60): 466.4 J/(mol K)
Rotational constants (GHz): 1.650, 0.382, 0.342

CP(C)c1cnc2ccccc2c1, C11H12NP:

Harmonic vibrations (cm^-1): 34, 73, 141, 158, 182, 197, 206, 225, 290, 315, 360, 411, 433, 487, 510, 530, 599, 640, 651, 690, 724, 764, 779, 800, 826, 877, 880, 885, 915, 934, 967, 970, 980, 980, 1003, 1035, 1105, 1145, 1164, 1214, 1260, 1288, 1318, 1332, 1357, 1379, 1406, 1445, 1465, 1469, 1478, 1480, 1490, 1529, 1609, 1628, 1665, 3030, 3033, 3117, 3119, 3129, 3131, 3150, 3164, 3177, 3190, 3203, 3213
Zero-point energy: 5.476 eV
Entropy at 298.15 K (vibrations below 60 cm^-1 counted as 60): 450.0 J/(mol K)
Rotational constants (GHz): 1.977, 0.380, 0.348